**Geometry, calculated (gas phase, Å, at the energy minimum)**

Cc1cccc(Cl)c1C(=O)O, C8H7ClO2:

18
C8H7ClO2
C 2.069 -0.485 -0.254
C 0.784 0.236 0.044
C 0.786 1.587 0.378
C -0.396 2.255 0.674
C -1.609 1.583 0.638
C -1.620 0.239 0.290
Cl -3.133 -0.600 0.276
C -0.443 -0.438 -0.010
C -0.453 -1.891 -0.357
O 0.024 -2.757 0.327
O -1.020 -2.125 -1.553
H 2.897 0.218 -0.298
H 2.015 -1.010 -1.208
H 2.278 -1.228 0.513
H 1.727 2.118 0.410
H -0.374 3.302 0.937
H -2.537 2.081 0.875
H -0.995 -3.083 -1.682

Rotational constants (GHz): 1.146, 1.072, 0.603

C(=C/[C@H]1CNCOC1)/c1ccc2ccccc2c1, C16H17NO:

35
C16H17NO
C -1.872 -1.423 0.230
C -1.084 -1.889 1.210
C 0.330 -1.512 1.504
C 0.446 -0.730 2.820
N 1.829 -0.531 3.239
C 2.542 -1.777 3.244
O 2.520 -2.460 1.999
C 1.191 -2.771 1.628
C -1.540 -0.397 -0.771
C -1.955 -0.606 -2.114
C -1.671 0.307 -3.093
C -0.966 1.498 -2.790
C -0.659 2.463 -3.779
C 0.014 3.612 -3.450
C 0.407 3.848 -2.114
C 0.121 2.930 -1.136
C -0.569 1.732 -1.449
C -0.873 0.766 -0.459
H -2.856 -1.868 0.126
H -1.504 -2.654 1.858
H 0.739 -0.903 0.695
H -0.063 -1.290 3.611
H -0.051 0.237 2.744
H 2.290 0.109 2.603
H 3.589 -1.606 3.475
H 2.092 -2.419 4.010
H 1.244 -3.300 0.679
H 0.745 -3.442 2.376
H -2.494 -1.511 -2.358
H -1.984 0.130 -4.114
H -0.964 2.279 -4.801
H 0.245 4.343 -4.212
H 0.936 4.757 -1.864
H 0.419 3.108 -0.111
H -0.593 0.973 0.566

Rotational constants (GHz): 0.790, 0.218, 0.187

C(=C\[C@H]1CNCOC1)/c1ccc2ccccc2c1, C16H17NO:

35
C16H17NO
C 0.129 -0.459 0.511
C 0.845 0.476 1.148
C 1.531 0.261 2.455
C 3.043 0.495 2.341
N 3.718 0.489 3.634
C 3.060 1.367 4.559
O 1.680 1.086 4.743
C 0.981 1.213 3.520
C -0.568 -0.310 -0.769
C -0.521 0.894 -1.527
C -1.188 1.003 -2.714
C -1.947 -0.079 -3.231
C -2.647 0.010 -4.457
C -3.370 -1.057 -4.927
C -3.424 -2.260 -4.189
C -2.754 -2.371 -2.997
C -2.000 -1.285 -2.489
C -1.299 -1.368 -1.262
H 0.036 -1.437 0.973
H 0.953 1.465 0.713
H 1.358 -0.764 2.796
H 3.215 1.474 1.881
H 3.499 -0.251 1.692
H 3.726 -0.449 4.013
H 3.167 2.392 4.185
H 3.517 1.284 5.540
H -0.065 1.001 3.727
H 1.059 2.247 3.154
H 0.050 1.735 -1.161
H -1.143 1.925 -3.280
H -2.603 0.934 -5.018
H -3.903 -0.981 -5.865
H -3.997 -3.094 -4.568
H -2.794 -3.291 -2.428
H -1.345 -2.293 -0.700

Rotational constants (GHz): 1.749, 0.132, 0.128

CC[Si](C)(C)[C@H](OB(O)OC)c1nnn[nH]1, C7H17BN4O3Si:

33
C7H17BN4O3Si
C -3.262 0.590 0.249
C -1.741 0.777 0.245
Si -0.810 -0.846 0.201
C -1.187 -1.785 -1.365
C -1.149 -1.871 1.715
C 1.065 -0.434 0.163
O 1.336 0.530 -0.870
B 1.370 1.864 -0.556
O 1.519 2.782 -1.556
O 1.262 2.260 0.734
C 1.255 3.651 1.042
C 1.864 -1.643 -0.154
N 1.963 -2.747 0.555
N 2.747 -3.588 -0.177
N 3.112 -3.040 -1.282
N 2.559 -1.811 -1.284
H -3.600 0.053 -0.638
H -3.781 1.547 0.270
H -3.588 0.022 1.120
H -1.447 1.382 -0.619
H -1.428 1.338 1.129
H -0.925 -1.197 -2.246
H -2.248 -2.029 -1.430
H -0.630 -2.722 -1.402
H -0.951 -1.305 2.627
H -0.513 -2.756 1.723
H -2.191 -2.193 1.739
H 1.380 -0.047 1.133
H 1.568 2.373 -2.421
H 1.347 3.742 2.119
H 0.321 4.105 0.717
H 2.084 4.161 0.557
H 2.699 -1.165 -2.040

Rotational constants (GHz): 0.548, 0.377, 0.268

O=C(O)C[C@H](NC(=O)N[C@H]1CCCO1)Oc1cnccc1Cl, C13H16ClN3O5:

38
C13H16ClN3O5
O -2.704 3.526 -1.502
C -2.507 3.563 -0.317
O -2.690 4.672 0.424
C -2.077 2.396 0.529
C -1.340 1.362 -0.293
N -1.062 0.177 0.466
C -1.456 -1.058 0.017
O -2.194 -1.225 -0.938
N -0.933 -2.116 0.729
C -0.412 -2.018 2.078
C 0.098 -3.378 2.524
C 1.500 -3.432 1.893
C 1.824 -1.960 1.586
O 0.735 -1.193 2.122
O -0.125 2.010 -0.662
C 0.661 1.446 -1.613
C 0.336 0.321 -2.372
N 1.148 -0.196 -3.299
C 2.320 0.400 -3.507
C 2.739 1.526 -2.810
C 1.896 2.052 -1.847
Cl 2.360 3.441 -0.943
H -2.997 5.358 -0.183
H -1.454 2.743 1.352
H -2.973 1.942 0.953
H -1.923 1.082 -1.168
H -0.290 0.209 1.119
H -1.340 -2.993 0.452
H -1.133 -1.560 2.755
H -0.548 -4.196 2.212
H 0.157 -3.384 3.610
H 1.498 -4.020 0.979
H 2.223 -3.872 2.575
H 1.898 -1.786 0.512
H 2.726 -1.600 2.071
H -0.610 -0.187 -2.234
H 2.956 -0.037 -4.265
H 3.696 1.987 -3.005

Rotational constants (GHz): 0.296, 0.191, 0.148

O=C(O)C[C@H](NC(=O)N[C@@H]1CCCO1)Oc1cnccc1Cl, C13H16ClN3O5:

38
C13H16ClN3O5
O 0.673 -3.024 1.746
C 0.915 -3.616 0.722
O 1.081 -4.945 0.679
C 1.106 -2.979 -0.630
C 0.149 -1.822 -0.864
N 0.265 -0.782 0.104
C 0.660 0.485 -0.260
O 0.832 0.820 -1.422
N 0.857 1.338 0.791
C 0.948 2.774 0.515
C 2.341 3.173 0.063
C 3.063 3.319 1.399
C 1.971 3.924 2.268
O 0.726 3.436 1.739
O -1.140 -2.436 -0.824
C -2.229 -1.689 -1.137
C -2.198 -0.441 -1.762
N -3.298 0.247 -2.078
C -4.479 -0.290 -1.779
C -4.622 -1.524 -1.157
C -3.478 -2.230 -0.830
Cl -3.586 -3.762 -0.054
H 0.964 -5.268 1.582
H 2.130 -2.607 -0.681
H 0.975 -3.730 -1.404
H 0.337 -1.378 -1.840
H 0.344 -1.082 1.064
H 0.371 1.136 1.650
H 0.169 3.061 -0.191
H 2.284 4.132 -0.452
H 2.771 2.438 -0.610
H 3.947 3.949 1.345
H 3.354 2.340 1.777
H 1.965 5.013 2.205
H 2.034 3.632 3.315
H -1.255 0.028 -2.012
H -5.353 0.288 -2.047
H -5.596 -1.929 -0.926

Rotational constants (GHz): 0.349, 0.151, 0.118